Tautomers (calculated, isolated molecules, 298.15 K, from a machine-learned potential, ±0.4 kcal/mol)

{"tautomer_a": "O=C(O)NOC(F)(F)F", "tautomer_b": "OC(O)=NOC(F)(F)F", "delta_h_a_to_b_kcal_per_mol": 8.4, "delta_g_a_to_b_kcal_per_mol": 8.4}
{"tautomer_a": "CC(=O)OCN=CCF", "tautomer_b": "C=C(O)OCN=CCF", "delta_h_a_to_b_kcal_per_mol": 25.0, "delta_g_a_to_b_kcal_per_mol": 26.0}
{"tautomer_a": "C=NC(=O)CC#N", "tautomer_b": "C=NC(O)=CC#N", "delta_h_a_to_b_kcal_per_mol": 5.6, "delta_g_a_to_b_kcal_per_mol": 6.6}